Enthalpies of isomers (calculated, gas phase, 298.15 K)

C13H22N2O2S (±0.3 kcal/mol)

isomer	enthalpy above the lowest of these (kcal/mol)
C[C@H]1CCC[C@@]23OCSC[C@]2(/C=N/O)CNC[C@@H]13	0.0
C[C@H]1CCC[C@]23OCSC[C@@]2(/C=N/O)CNC[C@@H]13	2.1
C[C@H]1CCC[C@]23OCSC[C@@]2(/C=N\O)CNC[C@H]13	12.1
C[C@H]1CCC[C@]23OCSC[C@]2(/C=N/O)CNC[C@@H]13	19.7

C14H21O2P (±0.3 kcal/mol)

isomer	enthalpy above the lowest of these (kcal/mol)
CCc1ccccc1[P@](C)CO[C@@H](C)C(C)=O	0.0
CCc1ccccc1[P@](C)CO[C@H](C)C(C)=O	0.3

C10H18O2S (±0.6 kcal/mol)

isomer	enthalpy above the lowest of these (kcal/mol)
CS(=O)(=O)[C@@H]1CC[C@@H](C2CC2)CC1	0.0
CS(=O)(=O)[C@H]1CC[C@@H](C2CCC2)C1	2.8

C14H18BrN3O5 (±0.3 kcal/mol)

isomer	enthalpy above the lowest of these (kcal/mol)
COC(=O)[C@H]1CC[C@@H](NC(=O)n2c(Br)ccc2C/C=N/O)CO1	0.0
COC(=O)[C@H]1CC[C@@H](NC(=O)n2c(Br)ccc2C/C=N\O)CO1	2.3
COC(=O)[C@H]1CC[C@H](NC(=O)n2c(Br)ccc2C/C=N\O)CO1	2.6
COC(=O)[C@H]1CC[C@H](NC(=O)n2c(Br)ccc2C/C=N/O)CO1	2.9

C6H10Br2 (±0.18 kcal/mol)

isomer	enthalpy above the lowest of these (kcal/mol)
Br[C@@H]1CC[C@@H](Br)CC1	0.0
Br[C@@H]1CC[C@H](Br)CC1	0.7

C13H25N7O3 (±0.3 kcal/mol)

isomer	enthalpy above the lowest of these (kcal/mol)
CCO[C@H](Oc1nnn[nH]1)[C@@]1(CNO)C[C@H]2CCN[C@H](C)[C@H]2N1	0.0
CCO[C@H](Oc1nnn[nH]1)[C@@]1(CNO)C[C@@H]2CCN[C@H](C)[C@H]2N1	1.5
CCO[C@H](Oc1nnn[nH]1)[C@@]1(CNO)C[C@H]2CCN[C@@H](C)[C@H]2N1	3.2
CCO[C@H](Oc1nnn[nH]1)[C@]1(CNO)C[C@@H]2CCN[C@@H](C)[C@H]2N1	5.6